Bond strengths of CC#CC(Cc1ccccc1)c1ccccc1 (calculated, gas phase, 298.15 K, from a machine-learned potential, ±0.6 kcal/mol)

bond	radicals formed	bond dissociation enthalpy (kcal/mol)
C-C	[CH3] (methyl radical) + [C]#CC(Cc1ccccc1)c1ccccc1	125.4
C-H	CC#CC(Cc1ccccc1)c1[c]cccc1 + [H] (hydrogen atom)	113.0
C-C	[C]#CC + [CH](Cc1ccccc1)c1ccccc1	112.9
C-H	CC#CC(Cc1ccccc1)c1cc[c]cc1 + [H] (hydrogen atom)	112.8
C-H	CC#CC(Cc1cc[c]cc1)c1ccccc1 + [H] (hydrogen atom)	112.8
C-H	CC#CC(Cc1ccccc1)c1c[c]ccc1 + [H] (hydrogen atom)	112.6
C-H	CC#CC(Cc1c[c]ccc1)c1ccccc1 + [H] (hydrogen atom)	112.5
C-H	CC#CC(Cc1[c]cccc1)c1ccccc1 + [H] (hydrogen atom)	112.4
C-C	[CH2]C(C#CC)c1ccccc1 + [c]1ccccc1 (phenyl radical)	105.5
C-C	CC#C[CH]Cc1ccccc1 + [c]1ccccc1 (phenyl radical)	91.7
C-H	[CH2]C#CC(Cc1ccccc1)c1ccccc1 + [H] (hydrogen atom)	90.9
C-H	CC#CC([CH]c1ccccc1)c1ccccc1 + [H] (hydrogen atom)	90.4
C-H	CC#C[C](Cc1ccccc1)c1ccccc1 + [H] (hydrogen atom)	79.4
C-C	CC#C[CH]c1ccccc1 + [CH2]c1ccccc1 (benzyl radical)	57.1